Enthalpies of isomers (computed, gas phase, 298.15 K)

C12H14BBrN6O3S (±0.3 kcal/mol):

| isomer | ΔH relative to the lowest isomer listed (kcal/mol) |
| --- | --- |
| CSc1nnn(C#C[C@@H]2COC[C@@H](Br)c3[nH]ncc3[C@@H]2B(O)O)n1 | 2.8 |
| CSc1nnn(C#C[C@@H]2COC[C@H](Br)c3[nH]ncc3[C@@H]2B(O)O)n1 | 2.7 |
| CSc1nnn(C#C[C@@H]2COC[C@@H](Br)c3[nH]ncc3[C@H]2B(O)O)n1 | 1.3 |
| CSc1nnn(C#C[C@@H]2COC[C@H](Br)c3[nH]ncc3[C@H]2B(O)O)n1 | 0.0 |

C5H10N2S (±0.4 kcal/mol):

| isomer | ΔH relative to the lowest isomer listed (kcal/mol) |
| --- | --- |
| C=C[C@@H](N)S/C=C\N | 20.9 |
| CSC[C@@H](N)CC#N | 0.8 |
| CCC[C@@](N)(S)C#N | 2.6 |
| CSC[C@@](C)(N)C#N | 0.0 |

C10H11F3N2O (±0.7 kcal/mol):

| isomer | ΔH relative to the lowest isomer listed (kcal/mol) |
| --- | --- |
| CNC(=O)[C@@H](N)c1ccc(C(F)(F)F)cc1 | 0.0 |
| FC(F)(F)Nc1onc2c1C[C@@H]1CCC[C@H]21 | 43.2 |

C12H14O2 (±0.2 kcal/mol):

| isomer | ΔH relative to the lowest isomer listed (kcal/mol) |
| --- | --- |
| C=CO[C@@H](/C=C\c1ccccc1)CO | 1.0 |
| C=CO[C@@H](/C=C/c1ccccc1)CO | 0.0 |

C12H15NO3 (±0.7 kcal/mol):

| isomer | ΔH relative to the lowest isomer listed (kcal/mol) |
| --- | --- |
| CC(=O)OCN(C=O)CCc1ccccc1 | 5.6 |
| O=CN(CCC(=O)O)CCc1ccccc1 | 0.0 |
| COc1ccc(CN(C=O)C[C@@H]2CO2)cc1 | 55.3 |
| CC(=O)CCN(C=O)COc1ccccc1 | 22.8 |
| O=[N+]([O-])c1ccc([C@@H](CO)CC2CC2)cc1 | 101.0 |

C13H17N5O4 (±0.3 kcal/mol):

| isomer | ΔH relative to the lowest isomer listed (kcal/mol) |
| --- | --- |
| CC(=O)N[C@@]12CCOC[C@@H]1c1nnnc(/C(C)=N/O)c1CO2 | 0.0 |
| CC(=O)N[C@@]12CCOC[C@H]1c1nnnc(/C(C)=N\O)c1CO2 | 4.9 |
| CC(=O)N[C@@]12CCOC[C@H]1c1nnnc(/C(C)=N/O)c1CO2 | 2.5 |
| CC(=O)N[C@@]12CCOC[C@@H]1c1nnnc(/C(C)=N\O)c1CO2 | 3.4 |

C7H10O2S (±0.2 kcal/mol):

| isomer | ΔH relative to the lowest isomer listed (kcal/mol) |
| --- | --- |
| CC(=O)/C=C\C=C/[S@@](C)=O | 4.3 |
| CC(=O)/C=C\C=C\[S@@](C)=O | 3.2 |
| CC(=O)/C=C/C=C\[S@@](C)=O | 1.7 |
| CC(=O)/C=C/C=C/[S@@](C)=O | 0.0 |

C12H15N (±0.2 kcal/mol):

| isomer | ΔH relative to the lowest isomer listed (kcal/mol) |
| --- | --- |
| C#C[C@@H]1CCC[C@H]2CCN(C#C)[C@@H]21 | 1.5 |
| C#C[C@@H]1CCC[C@H]2CCN(C#C)[C@H]21 | 0.0 |
| C#C[C@@H]1CCC[C@@H]2CCN(C#C)[C@H]21 | 3.0 |
| C#C[C@@H]1CCC[C@@H]2CCN(C#C)[C@@H]21 | 2.5 |